Enthalpies of isomers, calculated (isolated molecules, 298.15 K)

C3H4FNO2S (±0.016 eV)

isomer: ΔH relative to the lowest isomer listed (eV)
O=[N+]([O-])C(=S)CCF: 1.809
O=C(CS)O/N=C\F: 0.000

C13H12F3NO (±0.012 eV)

N#Cc1ccc([C@H]2CC[C@@H](OC(F)(F)F)C2)cc1: 0.000
N#Cc1ccc([C@H]2CC[C@H](OC(F)(F)F)C2)cc1: 0.026

C10H21N2OP (±0.01 eV)

CO[C@H]1NC[C@H]2CNC[C@H](P(C)C)[C@H]21: 0.056
CO[C@H]1NC[C@H]2CNC[C@H](P(C)C)[C@@H]21: 0.139
CO[C@H]1NC[C@@H]2CNC[C@H](P(C)C)[C@H]21: 0.000
CO[C@H]1NC[C@H]2CNC[C@@H](P(C)C)[C@@H]21: 0.114

C13H16F2N4O2S2 (±0.04 eV)

Cc1ccc(NS(=O)(=O)c2nnsn2)cc1C(C)(C)CC(F)F: 0.408
C=CCSc1ncc(C(F)(F)[C@H](C)COCc2nc(N)ns2)o1: 0.000

C11H13N3O (±0.011 eV)

CO/C(CN)=N\Cc1ccc(C#N)cc1: 0.091
CO/C(CN)=N/Cc1ccc(C#N)cc1: 0.000

C5H13NS2 (±0.016 eV)

CCSSCN(C)C: 0.418
CSCC(N)CSC: 0.275
CSCSCN(C)C: 0.744
CCCSSCCN: 0.000

C8H16NO4P (±0.01 eV)

COP(=O)(OC)[C@H]1CCC[C@@H]1C(N)=O: 0.000
COP(=O)(OC)[C@H]1CCC[C@H]1C(N)=O: 0.155

C7H9BrO3 (±0.009 eV)

O=C(O)[C@H]1CCC(=O)[C@@H](Br)C1: 0.050
O=C(O)[C@H]1CCC(=O)[C@H](Br)C1: 0.000